**Acidities of CS(=O)CO[N+](=O)[O-], computed (isolated molecules, 298.15 K, ±1.9 kJ/mol)**

ion formed: atom, deprotonation enthalpy (kJ/mol)
[CH2-]S(=O)CO[N+](=O)[O-]: C, 1509.0